**Geometry (calculated, gas phase, Å, at the energy minimum)**

26
C8H15BO2
C 0.0572 -1.3088 0.9956
C -1.2593 0.0452 -0.6621
H 0.6356 0.8512 2.5947
H 2.0640 1.4118 1.7182
H 2.2480 -1.4778 -0.6527
C 1.3564 -0.5306 1.0849
H 0.4754 1.4683 0.9533
C 2.0611 -0.4725 -0.2745
O -3.7180 1.5686 -3.1086
H 1.8130 -1.3176 3.0565
H -3.1701 -0.5458 -1.2494
H -1.8659 -1.7532 0.3451
H 3.0207 0.0370 -0.1719
B -2.5892 1.3943 -2.3522
C 2.2740 -1.2581 2.0697
C 1.1131 0.8865 1.6154
C -2.3905 0.2022 -1.3776
H 3.2229 -0.7304 2.1690
H -4.3675 0.8784 -2.9794
O -1.5994 2.3242 -2.4730
H -0.4787 0.7840 -0.7855
H 1.4737 0.0608 -1.0187
H 0.0124 -2.1958 1.6199
C -1.0381 -1.0572 0.2567
H 2.4827 -2.2733 1.7296
H -1.8335 3.0083 -3.1032
SMILES: CC(C)(C)/C=C\C=C\B(O)O

23
C9H13N
C -0.9120 -0.6578 -0.8355
C -0.3728 0.3297 0.1607
H -1.7054 -1.9984 0.6812
H 0.5504 -2.2246 -0.4813
N 3.2309 3.3181 3.7777
C 2.5438 1.5090 2.0632
H -1.0969 1.0536 0.5289
H -0.2870 -2.3360 -2.0287
C 0.8828 0.4069 0.6253
H -0.6641 0.6817 -2.5300
H 0.5391 2.1118 1.9277
H -2.8385 -0.7425 0.1717
C -2.0618 -1.4253 -0.1746
C 1.2905 1.4099 1.5851
H -1.9049 -0.5583 -2.7573
H 3.3213 0.8281 1.7449
H -2.2264 0.8333 -1.7193
H 1.6407 -0.2898 0.2881
C 0.1497 -1.6416 -1.3111
C 2.9150 2.5102 3.0086
C -1.4590 0.1252 -2.0338
H 0.9760 -1.1273 -1.8026
H -2.5115 -2.1159 -0.8888
SMILES: CC(C)(C)/C=C/C=C/C#N

23
C9H13N
C 3.7779 0.8481 1.2328
C -0.1614 0.5651 -0.3884
H -2.2885 -1.8361 -1.5497
H -2.2301 0.4427 1.3965
H -2.8196 0.8807 -0.2110
H -1.8720 -0.2791 -2.2711
H 3.8075 2.7236 0.1992
H 1.4435 -0.1866 0.7609
C 1.0700 0.6187 0.1405
C 1.9513 1.7425 -0.0897
H -0.4167 -1.3233 1.6524
H -0.6327 -1.5257 -2.0886
C -0.6550 -1.6730 0.6478
N 4.2465 0.0256 1.9019
C -1.5092 -1.0767 -1.6217
H 1.5759 2.5482 -0.7088
C -2.4341 0.0609 0.3964
C 3.1975 1.8582 0.4074
H -0.4903 1.3995 -1.0049
H 0.2390 -2.1297 0.2228
H -3.2117 -0.7002 0.4702
C -1.1689 -0.5374 -0.2282
H -1.4188 -2.4460 0.7333
SMILES: CC(C)(C)/C=C/C=C\C#N

23
C9H13N
H -2.2540 0.9406 0.7322
H 0.4033 0.0514 -2.4543
C -1.2176 0.7221 0.5019
H 0.1397 3.6001 1.8269
H -0.3939 -3.0551 -0.5304
C 0.3730 -1.0232 -0.5679
C -0.2641 1.7326 0.9104
C 1.0569 -0.1189 -1.5992
H 1.3238 0.8516 -1.1855
H 2.2242 -1.7319 0.2934
C 0.0931 -2.3744 -1.2295
H 1.9708 -0.5949 -1.9578
C -1.9594 3.1903 1.8689
H 0.8263 -1.9167 1.3581
C -0.9540 -0.4403 -0.1224
H 1.5614 -0.3329 1.1372
C -0.6058 2.8736 1.5413
H -0.5567 -2.2544 -2.0972
H 0.7851 1.5812 0.7069
C 1.3001 -1.2593 0.6293
N -3.0558 3.4526 2.1388
H 1.0230 -2.8359 -1.5619
H -1.8194 -1.0580 -0.3394
SMILES: CC(C)(C)/C=C\C=C/C#N

25
C9H14O2
H -1.0568 1.7793 0.8449
H 0.1457 -2.5892 -1.0755
C -0.8877 -1.7900 -2.6875
H 0.8471 -1.5150 0.8616
H 2.6238 1.0408 0.8230
H -2.4526 -0.3298 -4.9861
H 0.1150 0.9506 3.5858
C -0.2997 -1.6864 -1.4803
H 2.5760 -0.1711 2.1080
C -1.5436 -0.6824 -3.3973
C -0.1897 -0.5057 -0.6480
H 0.4780 2.1882 0.0731
H -0.8964 -2.7401 -3.2002
H -1.1200 0.0392 2.7060
C -0.0465 0.1742 2.8370
C 0.0165 1.8744 1.0094
O -2.0399 -1.1040 -4.5839
C 2.1217 0.7523 1.7462
C 0.6182 0.5686 1.5137
H 2.2956 1.5298 2.4912
H -0.6220 0.4111 -1.0174
H 0.3707 -0.7581 3.2202
O -1.6600 0.4635 -3.0321
H 0.1772 2.6614 1.7465
C 0.4295 -0.5616 0.5416
SMILES: CC(C)(C)/C=C/C=C\C(=O)O

27
C10H16O
H -2.5977 -2.0924 4.1275
H 3.1678 -0.2476 -0.7887
O -4.0666 -1.6619 2.6563
C -0.2072 0.0286 0.2222
H 0.9350 2.6612 0.0234
H 2.1702 1.5791 0.6804
H -0.0007 0.7480 1.0060
H 3.5831 0.9716 -2.0022
C 0.4587 0.0830 -0.9391
H -3.5202 -3.5442 3.4790
H -3.0956 -2.7777 1.1351
H 0.1615 2.3980 -2.3763
C 2.8018 0.2896 -1.6636
H -1.4320 -1.6953 -0.2728
C 1.5253 1.0686 -1.3303
H -1.7070 -0.3277 2.4567
C -2.8906 -2.0857 1.9446
C -1.2208 -0.9704 0.5076
H 1.8373 2.4900 -2.9370
H 0.8276 1.1136 -3.3894
H 2.5987 2.7649 -0.5532
C 1.8203 2.0754 -0.2251
H 2.6177 -0.4359 -2.4569
C -3.1546 -2.5389 3.3128
C -1.8902 -1.0474 1.6661
H 0.2207 -0.6597 -1.6984
C 1.0574 1.8133 -2.5848
SMILES: CC(C)(C)/C=C/C=C/[C@H]1CO1